Distorted molecules, calculated positions (Å) and forces (eV/Å, ±0.009). Atoms in the order of the SMILES, hydrogens last

## CS(=O)(=O)C[C@@H](F)Cc1ccccc1

Energy above the relaxed shape: 1.672 eV

atom x y z Fx Fy Fz
C1 2.625 1.912 -1.601 -0.404 0.896 1.570
S2 2.956 0.435 -0.742 6.408 -1.608 1.254
O3 3.898 0.772 0.375 -2.132 -0.159 -2.075
O4 3.442 -0.609 -1.653 -0.901 1.605 0.396
C5 1.590 -0.216 -0.031 -4.847 0.963 0.615
C6 0.994 0.640 1.157 -0.356 -3.418 -0.715
F7 0.527 1.799 0.716 -0.664 2.131 -1.052
C8 -0.176 -0.115 1.860 1.555 -0.629 -1.762
C9 -1.278 -0.501 0.881 1.594 1.906 2.063
C10 -2.177 0.461 0.442 0.724 0.046 1.148
C11 -3.151 0.062 -0.406 -2.797 3.188 -1.682
C12 -3.300 -1.229 -0.826 -1.465 -1.645 -1.981
C13 -2.411 -2.187 -0.383 0.679 5.232 1.598
C14 -1.385 -1.765 0.479 0.852 -5.235 -0.310
H15 1.955 1.674 -2.370 -0.961 -0.075 -1.180
H16 3.568 2.273 -1.987 0.223 -0.125 0.019
H17 2.190 2.639 -0.874 0.344 -0.564 -0.690
H18 1.752 -1.220 0.308 0.757 -0.371 0.105
H19 0.772 -0.314 -0.804 0.846 0.158 0.589
H20 1.796 0.824 1.805 1.078 0.299 1.256
H21 0.284 -0.939 2.421 -0.445 -0.092 -0.338
H22 -0.529 0.570 2.552 -0.871 1.305 1.498
H23 -2.139 1.445 0.891 0.004 0.084 -0.399
H24 -3.871 0.883 -0.800 1.143 -1.629 0.733
H25 -4.127 -1.532 -1.578 1.440 0.676 1.493
H26 -2.534 -3.113 -0.643 -0.407 -5.153 -1.386
H27 -0.674 -2.636 0.873 -1.397 2.218 -0.763

## C=C[C@@H](CC#N)N/C=C/Cl

Energy above the relaxed shape: 8.161 eV

atom x y z Fx Fy Fz
C1 0.233 -0.751 1.805 1.759 -0.570 7.144
C2 0.970 -0.169 0.944 5.692 4.941 -2.378
C3 0.524 0.392 -0.397 -1.021 -16.035 3.562
C4 1.308 -0.669 -1.420 6.080 22.533 -0.810
C5 1.265 -1.831 -1.384 -5.585 -24.084 2.033
N6 0.774 -2.924 -1.209 2.379 3.097 -0.706
N7 -0.763 -0.165 -0.479 -0.354 11.913 0.923
C8 -1.771 0.699 -0.149 -4.625 1.925 -0.149
C9 -1.751 1.982 0.421 7.530 -5.589 -1.580
Cl10 -2.833 2.962 0.994 -3.979 2.747 1.284
H11 0.926 -0.824 2.946 -2.498 -0.381 -3.434
H12 -0.822 -0.695 1.930 -0.555 -0.628 -0.426
H13 2.116 0.208 1.125 -2.592 -1.607 0.062
H14 0.846 1.199 -0.665 2.182 9.493 -2.918
H15 1.193 -0.198 -2.378 -0.473 -0.019 -0.839
H16 2.509 -0.457 -1.316 -2.154 0.244 0.146
H17 -1.054 -0.971 -0.667 -1.660 -8.385 -2.240
H18 -2.811 0.346 -0.521 1.652 0.364 0.909
H19 -0.670 2.215 0.773 -1.777 0.042 -0.585

## CC(C)[C@@](O)(C#N)CN(C)C

Energy above the relaxed shape: 2.266 eV

atom x y z Fx Fy Fz
C1 1.921 0.367 2.400 2.534 1.191 -0.552
C2 1.518 0.424 0.903 2.809 1.475 0.921
C3 1.713 1.872 0.335 5.037 -6.199 -2.942
C4 0.181 -0.069 0.689 -0.633 -2.733 -2.962
O5 0.139 -1.389 1.121 -2.061 -2.338 -0.807
C6 -0.714 0.703 1.399 -7.188 6.604 5.997
N7 -1.466 1.440 2.057 4.374 -4.317 -3.895
C8 -0.234 -0.103 -0.833 2.975 -2.835 0.254
N9 -1.276 -1.116 -1.091 0.180 2.100 -0.111
C10 -1.114 -1.576 -2.441 -1.274 -1.463 0.043
C11 -2.582 -0.474 -1.008 1.025 2.313 4.402
H12 3.077 0.672 2.548 -2.575 -0.758 -0.516
H13 1.770 -0.603 2.818 -0.037 -0.629 0.197
H14 1.359 1.083 2.965 -0.351 0.396 0.373
H15 2.156 -0.311 0.414 0.205 0.288 -0.404
H16 2.786 2.034 0.534 -0.471 0.534 -0.090
H17 1.636 1.778 -0.762 -0.303 0.660 0.481
H18 1.158 2.521 0.773 -3.678 4.257 2.537
H19 -0.622 -1.834 0.547 1.994 1.204 1.337
H20 0.718 -0.491 -1.386 -1.450 0.592 1.072
H21 -0.370 0.859 -1.196 -0.994 1.856 -0.833
H22 -1.932 -2.323 -2.560 0.625 0.519 -0.591
H23 -0.178 -2.057 -2.570 0.879 -0.621 -0.019
H24 -1.162 -0.779 -3.161 -0.361 0.452 -0.518
H25 -3.358 -1.125 -1.091 -1.942 -2.306 -0.407
H26 -2.826 0.363 -1.654 0.699 0.301 -0.409
H27 -2.665 -0.088 0.126 -0.018 -0.543 -2.557